## Interaction energies, calculated (gas phase, molecules kept rigid in the shapes that they have in contact, zero with the same shapes far apart, ±0.004 eV)

### NC(=O)[C@@H](F)Cl and O=c1cc[nH]c(=O)[nH]1, O···H

distance (Å): energy (eV)
- 1.38: -0.250
- 1.58: -0.698
- 1.78: -0.794
- 1.98: -0.744
- 2.18: -0.645
- 2.48: -0.491
- 2.78: -0.366
- 3.28: -0.227
- 3.78: -0.147
- 4.78: -0.070
- 5.78: -0.038
- 7.78: -0.016

### C=COCCO and CF, O···C

- 2.99: -0.063
- 3.19: -0.141
- 3.39: -0.158
- 3.59: -0.149
- 3.79: -0.131
- 4.09: -0.101
- 4.39: -0.077
- 4.89: -0.049
- 5.39: -0.033
- 6.39: -0.016
- 7.39: -0.009
- 9.39: -0.004